# Torsional energies, computed (gas phase, the rest relaxed at each angle, atoms numbered as in the SMILES, hydrogens last, ±0.4 kJ/mol)

## CCC(=O)NC

C2-C3-N5-C6 angle (degrees): energy (kJ/mol)
-150: 5.8
-120: 30.5
-90: 48.6
-60: 26.3
-30: 11.0
0: 8.5
30: 11.0
60: 26.3
90: 48.6
120: 30.5
150: 5.8
180: 0.0

## O=C1C[C@@H](c2ccc(F)cc2)N1

C3-C4-C5-C6 angle (degrees): energy (kJ/mol)
-150: 4.1
-120: 0.1
-90: 1.1
-60: 5.3
-30: 9.7
0: 11.2
30: 4.6
60: 0.0
90: 1.4
120: 5.1
150: 9.3
180: 11.1